# Isomers (computed, isolated molecules, 298.15 K)

## C10H10FNO2 (±0.03 eV)

{"isomer": "Nc1ccc(C(=O)CCC(=O)F)cc1", "delta_h_relative_to_the_lowest_isomer_listed_ev": 0.000}
{"isomer": "CC(=O)NCC(=O)c1ccc(F)cc1", "delta_h_relative_to_the_lowest_isomer_listed_ev": 0.256}
{"isomer": "N#Cc1ccc(CC(O)(O)CF)cc1", "delta_h_relative_to_the_lowest_isomer_listed_ev": 0.752}
{"isomer": "O=[N+]([O-])c1ccc([C@H]2C[C@@H]2CF)cc1", "delta_h_relative_to_the_lowest_isomer_listed_ev": 4.211}

## C6H8FNOS (±0.009 eV)

{"isomer": "C#C[C@H]1OCC[C@](N)(F)S1", "delta_h_relative_to_the_lowest_isomer_listed_ev": 0.000}
{"isomer": "C#C[C@H]1OCC[C@@](N)(F)S1", "delta_h_relative_to_the_lowest_isomer_listed_ev": 0.063}